Isomers (calculated, gas phase, 298.15 K, ±0.9 kJ/mol):

C8H10FNO2:

isomer,ΔH relative to the lowest isomer listed (kJ/mol)
C#C[C@@H]1CC[C@](F)([N+](=O)[O-])CC1,0.0
C#C[C@@H]1CC[C@@](F)([N+](=O)[O-])CC1,1.8

C10H9N:

isomer,ΔH relative to the lowest isomer listed (kJ/mol)
N#C[C@H]1C[C@@H]1c1ccccc1,0.0
N#C[C@H]1C[C@H]1c1ccccc1,2.3

C7H8F2O2:

isomer,ΔH relative to the lowest isomer listed (kJ/mol)
O=C[C@H](/C=C/[C@@H]1CO1)C(F)F,0.0
O=C[C@H](/C=C\[C@H]1CO1)C(F)F,3.5
O=C[C@H](/C=C/[C@H]1CO1)C(F)F,3.8
O=C[C@H](/C=C\[C@@H]1CO1)C(F)F,4.3

C8H10S:

isomer,ΔH relative to the lowest isomer listed (kJ/mol)
CC#C/C=C\[C@H]1C[C@H]1S,0.0
CC#C/C=C/[C@H]1C[C@H]1S,2.6
CC#C/C=C\[C@H]1C[C@@H]1S,3.4
CC#C/C=C/[C@H]1C[C@@H]1S,4.8